Enthalpies of isomers, calculated (gas phase, 298.15 K)

C6H4N6S (±0.2 kcal/mol)

| isomer | relative enthalpy (kcal/mol) |
| --- | --- |
| c1ncnc(/N=N/c2cscn2)n1 | 0.0 |
| c1ncnc(/N=N\c2cscn2)n1 | 4.9 |

C19H28N2O2 (±0.3 kcal/mol)

| isomer | relative enthalpy (kcal/mol) |
| --- | --- |
| Nc1cccc(/C=C/[C@@H]2CCCN[C@H]3CO[C@H](CCO)C[C@@H]23)c1 | 0.0 |
| Nc1cccc(/C=C/[C@@H]2CCCN[C@@H]3CO[C@H](CCO)C[C@@H]23)c1 | 0.9 |
| Nc1cccc(/C=C/[C@@H]2CCCN[C@@H]3CO[C@H](CCO)C[C@H]23)c1 | 1.3 |
| Nc1cccc(/C=C/[C@@H]2CCCN[C@H]3CO[C@@H](CCO)C[C@H]23)c1 | 3.7 |

C6H7F3O3S (±0.6 kcal/mol)

| isomer | relative enthalpy (kcal/mol) |
| --- | --- |
| CSC(=O)CCC(=O)OC(F)(F)F | 0.0 |
| CS/C=C/C(=O)OCOC(F)(F)F | 22.2 |
| CS(=O)(=O)/C=C/C(=O)CC(F)(F)F | 37.9 |
| C[S@@](=O)C(=O)CCC(=O)C(F)(F)F | 40.8 |
| FC(F)(F)OCOC(=S)C[C@@H]1CO1 | 54.7 |

C4H6O5 (±0.4 kcal/mol)

| isomer | relative enthalpy (kcal/mol) |
| --- | --- |
| O=C(O)CCC(=O)OO | 0.0 |
| CC(=O)OCC(=O)OO | 12.5 |